# Calculated electron affinities of radicals (gas phase, 298.15 K, ±0.03 eV)

radical	anion	electron affinity (eV)
O=C[CH]OC(=O)CCc1ccccc1	O=C[CH-]OC(=O)CCc1ccccc1	2.224
O=CCOC(=O)[CH]Cc1ccccc1	O=CCOC(=O)[CH-]Cc1ccccc1	2.263